Isomers (calculated, gas phase, 298.15 K)

C7H10O2 (±0.8 kJ/mol)

isomer,enthalpy above the lowest of these (kJ/mol)
C=CO[C@H](C)/C=C/C=O,0.0
C=CO[C@H](C)/C=C\C=O,7.7

C11H17N5O3 (±3 kJ/mol)

isomer,enthalpy above the lowest of these (kJ/mol)
COC(=O)[C@H]1CC[C@@H](N(Cc2ncc[nH]2)C(N)=O)N1,0.0
O=C(O[C@H]1NC[C@H]2CCCCC[C@H]2O1)n1ncnn1,237.0
N[C@](NO)([C@@H]1CCc2cncnc2C1)[C@H](O)/C=N/O,389.0
CC(C)(C)[C@H]1OCC[C@@H]1/C(=N\c1cn[nH]n1)[N+](=O)[O-],510.8
CCO/N=C/[C@]1(N)[C@@H](C#C[C@@H]2C[C@@H]2NN)N1C(=O)O,662.3

C11H9F3O2 (±1.1 kJ/mol)

isomer,enthalpy above the lowest of these (kJ/mol)
O=C(/C=C(\O)C(F)(F)F)Cc1ccccc1,0.0
O=C(/C=C(/O)C(F)(F)F)Cc1ccccc1,55.2

C10H16F3NOS (±1.1 kJ/mol)

isomer,enthalpy above the lowest of these (kJ/mol)
FC(F)(F)O[C@]12CCCS[C@@H]1CCCNC2,0.0
FC(F)(F)O[C@]12CCCS[C@H]1CCCNC2,7.5